## Proton affinities of O=C(Nc1ccco1)Nc1cccs1 (computed, gas phase, 298.15 K, ±0.6 kcal/mol)

| ion formed | atom | proton affinity (kcal/mol) |
| --- | --- | --- |
| [OH+]=C(Nc1ccco1)Nc1cccs1 | O | 217.4 |